**Computed bond strengths of CCc1cocc1O (gas phase, 298.15 K, ±0.5 kcal/mol)**

bond,radicals formed,bond dissociation enthalpy (kcal/mol)
C-C,[CH3] + [CH2]c1cocc1O,78.6
C-C,[CH2]C + Oc1[c]coc1,110.2
C-O,CCc1[c]coc1 + [OH],113.2
C-H,[CH2]Cc1cocc1O + [H],101.0
C-H,C[CH]c1cocc1O + [H],88.4
C-H,CCc1[c]occ1O + [H],119.5
C-H,CCc1co[c]c1O + [H],120.4
O-H,CCc1cocc1[O] + [H],79.6